Enthalpies of isomers, computed (gas phase, 298.15 K)

**C5H11NSi (±0.7 kJ/mol)**

isomer: relative enthalpy (kJ/mol)
CC/C=C/C=N/[SiH3]: 0.0
CC/C=C\C=N\[SiH3]: 9.4
CC/C=C\C=N/[SiH3]: 19.6

**C5H8BrClO (±1.5 kJ/mol)**

CC(=O)CC[C@H](Cl)Br: 0.0
Cl[C@H]1CCC[C@H](Br)O1: 5.9
O=CC[C@H](Br)CCCl: 20.7
ClCC[C@H](Br)[C@H]1CO1: 111.0
Cl[C@H](CCBr)[C@@H]1CO1: 111.1